Tautomeric equilibria (calculated, gas phase, 298.15 K, ±1.7 kJ/mol)

tautomer A	tautomer B	ΔH (A to B) (kJ/mol)	ΔG (A to B) (kJ/mol)
C=C(O)OC1COCO1	CC(=O)OC1COCO1	-104	-106